Computed enthalpies of homolysis (gas phase, 298.15 K, some bonds left out, from a machine-learned potential, ±0.5 kcal/mol):

**Cc1cccc2cc(O)[nH]c12**

| bond | radicals formed | enthalpy of homolysis (kcal/mol) |
| --- | --- | --- |
| C-H | Cc1cccc2[c]c(O)[nH]c12 + [H] (hydrogen atom) | 120.6 |
| C-O | Cc1cccc2c[c][nH]c12 + [OH] (hydroxyl radical) | 117.0 |
| C-H | Cc1cc[c]c2cc(O)[nH]c12 + [H] (hydrogen atom) | 113.3 |
| C-H | Cc1[c]ccc2cc(O)[nH]c12 + [H] (hydrogen atom) | 113.1 |
| C-H | Cc1c[c]cc2cc(O)[nH]c12 + [H] (hydrogen atom) | 112.8 |
| C-C | [CH3] (methyl radical) + Oc1cc2ccc[c]c2[nH]1 | 104.7 |
| C-H | [CH2]c1cccc2cc(O)[nH]c12 + [H] (hydrogen atom) | 89.1 |
| N-H | Cc1cccc2c1[N]C(O)=C2 + [H] (hydrogen atom) | 82.6 |

**Cc1cccc2cc(S(C)(=O)=O)[nH]c12**

| bond | radicals formed | enthalpy of homolysis (kcal/mol) |
| --- | --- | --- |
| C-H | Cc1cccc2[c]c(S(C)(=O)=O)[nH]c12 + [H] (hydrogen atom) | 120.9 |
| C-H | Cc1cc[c]c2cc(S(C)(=O)=O)[nH]c12 + [H] (hydrogen atom) | 113.8 |
| C-H | Cc1c[c]cc2cc(S(C)(=O)=O)[nH]c12 + [H] (hydrogen atom) | 113.2 |
| C-H | Cc1[c]ccc2cc(S(C)(=O)=O)[nH]c12 + [H] (hydrogen atom) | 113.1 |
| C-C | [CH3] (methyl radical) + CS(=O)(=O)c1cc2ccc[c]c2[nH]1 | 105.6 |
| C-H | [CH2]S(=O)(=O)c1cc2cccc(C)c2[nH]1 + [H] (hydrogen atom) | 103.6 |
| N-H | Cc1cccc2c1[N]C(S(C)(=O)=O)=C2 + [H] (hydrogen atom) | 93.3 |
| C-S | Cc1cccc2c[c][nH]c12 + C[S](=O)=O | 89.3 |
| C-H | [CH2]c1cccc2cc(S(C)(=O)=O)[nH]c12 + [H] (hydrogen atom) | 89.1 |
| C-S | Cc1cccc2cc([S](=O)=O)[nH]c12 + [CH3] (methyl radical) | 72.4 |

**Cc1cccc2cc(S)[nH]c12**

| bond | radicals formed | enthalpy of homolysis (kcal/mol) |
| --- | --- | --- |
| C-H | Cc1cccc2[c]c(S)[nH]c12 + [H] (hydrogen atom) | 120.3 |
| C-H | Cc1cc[c]c2cc(S)[nH]c12 + [H] (hydrogen atom) | 113.5 |
| C-H | Cc1c[c]cc2cc(S)[nH]c12 + [H] (hydrogen atom) | 113.0 |
| C-H | Cc1[c]ccc2cc(S)[nH]c12 + [H] (hydrogen atom) | 113.0 |
| C-S | Cc1cccc2c[c][nH]c12 + [SH] (sulfanyl radical) | 94.8 |
| C-H | [CH2]c1cccc2cc(S)[nH]c12 + [H] (hydrogen atom) | 88.9 |
| N-H | Cc1cccc2c1[N]C(S)=C2 + [H] (hydrogen atom) | 88.6 |
| S-H | Cc1cccc2cc([S])[nH]c12 + [H] (hydrogen atom) | 71.8 |

**Clc1cc2cccc(-c3ccccc3)c2[nH]1**

| bond | radicals formed | enthalpy of homolysis (kcal/mol) |
| --- | --- | --- |
| C-H | Clc1[c]c2cccc(-c3ccccc3)c2[nH]1 + [H] (hydrogen atom) | 121.1 |
| C-C | Clc1cc2ccc[c]c2[nH]1 + [c]1ccccc1 (phenyl radical) | 119.9 |
| C-H | Clc1cc2[c]ccc(-c3ccccc3)c2[nH]1 + [H] (hydrogen atom) | 113.5 |
| C-H | Clc1cc2cc[c]c(-c3ccccc3)c2[nH]1 + [H] (hydrogen atom) | 113.3 |
| C-H | Clc1cc2cccc(-c3[c]cccc3)c2[nH]1 + [H] (hydrogen atom) | 113.1 |
| C-H | Clc1cc2c[c]cc(-c3ccccc3)c2[nH]1 + [H] (hydrogen atom) | 113.1 |
| C-H | Clc1cc2cccc(-c3cc[c]cc3)c2[nH]1 + [H] (hydrogen atom) | 113.0 |
| C-H | Clc1cc2cccc(-c3c[c]ccc3)c2[nH]1 + [H] (hydrogen atom) | 112.5 |
| C-Cl | [Cl] (chlorine atom) + [c]1cc2cccc(-c3ccccc3)c2[nH]1 | 101.5 |
| N-H | ClC1=Cc2cccc(-c3ccccc3)c2[N]1 + [H] (hydrogen atom) | 90.2 |

**Clc1cc2cccc(Br)c2[nH]1**

| bond | radicals formed | enthalpy of homolysis (kcal/mol) |
| --- | --- | --- |
| C-H | Clc1[c]c2cccc(Br)c2[nH]1 + [H] (hydrogen atom) | 121.3 |
| C-H | Clc1cc2cc[c]c(Br)c2[nH]1 + [H] (hydrogen atom) | 114.4 |
| C-H | Clc1cc2[c]ccc(Br)c2[nH]1 + [H] (hydrogen atom) | 113.9 |
| C-H | Clc1cc2c[c]cc(Br)c2[nH]1 + [H] (hydrogen atom) | 113.2 |
| C-Cl | [Cl] (chlorine atom) + Brc1cccc2c[c][nH]c12 | 101.5 |
| N-H | ClC1=Cc2cccc(Br)c2[N]1 + [H] (hydrogen atom) | 92.2 |
| C-Br | Clc1cc2ccc[c]c2[nH]1 + [Br] (bromine atom) | 84.3 |

**Clc1cccc2cc(Br)[nH]c12**

| bond | radicals formed | enthalpy of homolysis (kcal/mol) |
| --- | --- | --- |
| C-H | Clc1cccc2[c]c(Br)[nH]c12 + [H] (hydrogen atom) | 121.1 |
| C-H | Clc1[c]ccc2cc(Br)[nH]c12 + [H] (hydrogen atom) | 114.8 |
| C-H | Clc1cc[c]c2cc(Br)[nH]c12 + [H] (hydrogen atom) | 114.0 |
| C-H | Clc1c[c]cc2cc(Br)[nH]c12 + [H] (hydrogen atom) | 113.3 |
| C-Cl | [Cl] (chlorine atom) + Brc1cc2ccc[c]c2[nH]1 | 98.7 |
| N-H | Clc1cccc2c1[N]C(Br)=C2 + [H] (hydrogen atom) | 92.4 |
| C-Br | Clc1cccc2c[c][nH]c12 + [Br] (bromine atom) | 86.7 |

**Clc1cccc2cc[nH]c12**

| bond | radicals formed | enthalpy of homolysis (kcal/mol) |
| --- | --- | --- |
| C-H | Clc1cccc2[c]c[nH]c12 + [H] (hydrogen atom) | 120.0 |
| C-H | Clc1cccc2c[c][nH]c12 + [H] (hydrogen atom) | 119.4 |
| C-H | Clc1[c]ccc2cc[nH]c12 + [H] (hydrogen atom) | 114.7 |
| C-H | Clc1cc[c]c2cc[nH]c12 + [H] (hydrogen atom) | 113.7 |
| C-H | Clc1c[c]cc2cc[nH]c12 + [H] (hydrogen atom) | 113.2 |
| C-Cl | [Cl] (chlorine atom) + [c]1cccc2cc[nH]c12 | 98.8 |
| N-H | Clc1cccc2c1[N]C=C2 + [H] (hydrogen atom) | 94.9 |

**FC(F)(F)c1cc2cccc(Br)c2[nH]1**

| bond | radicals formed | enthalpy of homolysis (kcal/mol) |
| --- | --- | --- |
| C-H | FC(F)(F)c1[c]c2cccc(Br)c2[nH]1 + [H] (hydrogen atom) | 120.9 |
| C-F | [F] (fluorine atom) + F[C](F)c1cc2cccc(Br)c2[nH]1 | 117.5 |
| C-C | F[C](F)F + Brc1cccc2c[c][nH]c12 | 115.1 |
| C-H | FC(F)(F)c1cc2cc[c]c(Br)c2[nH]1 + [H] (hydrogen atom) | 114.4 |
| C-H | FC(F)(F)c1cc2[c]ccc(Br)c2[nH]1 + [H] (hydrogen atom) | 113.4 |
| C-H | FC(F)(F)c1cc2c[c]cc(Br)c2[nH]1 + [H] (hydrogen atom) | 112.8 |
| N-H | FC(F)(F)C1=Cc2cccc(Br)c2[N]1 + [H] (hydrogen atom) | 95.0 |
| C-Br | FC(F)(F)c1cc2ccc[c]c2[nH]1 + [Br] (bromine atom) | 83.5 |